Tautomers (calculated, isolated molecules, 298.15 K, ±0.7 kcal/mol):

tautomer A: tautomer B, ΔH (A to B) (kcal/mol), ΔG (A to B) (kcal/mol)
CC(=O)Oc1c[nH]c2cc(C#N)ccc12: C=C(O)Oc1c[nH]c2cc(C#N)ccc12, 26.8, 27.3